**Geometry, computed (isolated molecules, Å, at the energy minimum)**

27
C8H12O6S
H 3.8772 0.2075 -0.0888
C -1.6190 -0.5021 0.2588
H 0.2801 2.9062 0.4113
O 1.5373 1.1505 -1.4160
C -3.8110 -0.8049 1.3355
O -0.9562 0.7653 0.3023
C 0.2407 -1.8586 -2.5728
C 3.0519 0.4461 0.5786
C -3.0882 -0.2974 0.3416
O 0.1202 0.2555 2.2288
H -1.2284 -1.1334 1.0520
H -3.5326 0.2955 -0.4469
S 2.1435 1.7100 -0.2444
O 2.9637 2.8788 -0.3503
H 3.4264 0.8381 1.5199
H 1.0684 -2.5573 -2.6194
H 2.4121 -0.4207 0.7203
H 0.5306 -0.9261 -3.0566
C -0.0235 0.9420 1.2552
H 1.3204 2.5104 1.8163
O -1.3199 -1.0378 -1.0150
H -0.6362 -2.2539 -3.0767
C -0.0615 -1.5377 -1.1475
H -4.8770 -0.6441 1.3920
C 0.8430 2.1260 0.9201
O 0.6886 -1.6653 -0.2168
H -3.3506 -1.3924 2.1184
SMILES: C=C[C@@H](OC(C)=O)OC(=O)CS(C)(=O)=O

30
C13H10N4O3
C 0.6216 0.7940 -1.7366
C 3.6913 -0.7103 -0.6894
C -0.7308 0.4926 -1.7777
O -1.2862 1.4435 2.8100
H 3.1017 1.6445 -1.4400
H 4.6365 -3.4710 -1.4048
N 4.2756 -2.5336 -1.3654
H -1.2210 0.3101 -2.7229
C -2.5250 -0.4750 2.2002
C 1.2473 1.0665 -0.5210
H -3.9433 -1.2969 3.5268
O 3.4776 0.3207 0.1155
C -2.8894 0.1637 -0.6899
N 4.2224 -1.8382 -0.2364
H 0.9565 1.2351 1.6037
N 3.8202 -1.9198 -2.4300
C -0.8528 0.6766 0.6285
H -5.8148 0.0238 -0.1015
C 2.7082 1.4006 -0.4552
N 3.4351 -0.7328 -2.0161
H -2.5892 -1.2703 1.4718
C -3.2630 -0.4860 3.3118
H 2.8877 2.2274 0.2257
O -5.3585 -0.2571 -0.9009
H 1.2000 0.8139 -2.6496
C -4.0772 -0.0174 -0.7723
C -1.5585 0.6301 1.9470
C 0.4974 1.0165 0.6482
C -1.4863 0.4236 -0.6013
H -3.1830 0.3252 4.0219
SMILES: C=CC(=O)c1cc(COc2nn[nH]n2)ccc1C#CO

24
C7H14N2O
O -0.6927 1.9828 0.6821
C 1.5603 -1.6401 2.9681
H 2.5532 0.4202 1.6993
C 0.8537 -0.6584 2.4121
H 1.0817 -2.4535 3.4933
C 1.4663 0.4932 1.6743
H 1.3702 -0.1101 -0.3861
H 2.6416 -1.6493 2.9159
C -1.7636 -1.0482 -1.0029
H -0.6531 2.1206 -1.8933
H -2.7306 -1.5375 -1.1059
N 1.0270 0.5501 0.2939
H -2.5432 0.9599 -1.0343
H -2.1469 0.3265 -2.6228
H -1.5146 -1.0239 0.0579
H -1.0181 -1.6616 -1.5063
H 1.1684 1.4352 2.1326
C -0.0602 1.2614 -0.0742
H 1.2744 1.0167 -2.5888
N 0.5322 0.3884 -2.3111
C -1.8172 0.3600 -1.5812
H 0.1217 0.0254 -3.1609
C -0.4818 1.1027 -1.5322
H -0.2289 -0.6604 2.4703
SMILES: C=CCNC(=O)[C@@H](N)CC

35
C11H16N4O2SSi
H 3.3433 1.7896 -0.7038
H 0.8920 -0.7761 2.6192
C 3.3955 1.0121 0.0565
H 3.7342 0.0890 -0.4156
H 1.1917 -1.9685 -1.7532
Si 1.7470 0.7732 0.8738
H -1.4892 -0.4174 1.1868
H -2.5313 1.0342 -2.9075
H 1.1620 3.1636 1.0040
N -2.6176 1.3951 -1.9724
H 2.6024 -0.4005 2.8299
C -1.3081 -3.5597 -0.0915
H 0.1046 -4.1968 -1.5788
C 0.3724 -2.1340 -1.0684
C -0.0783 -1.0790 -0.2817
O -0.0951 0.4678 -2.7782
H 4.1425 1.3040 0.7973
C -1.5939 1.5632 -1.0979
H 2.1003 -1.5734 1.6110
C -1.7585 -2.4998 0.6878
H 0.0967 2.1987 2.0202
H -2.5857 -2.6390 1.3691
C -3.7197 1.7644 -1.2747
H -1.7847 -4.5266 -0.0164
C -1.1465 -1.2543 0.5934
S 0.0669 1.1719 -1.5446
C 1.1282 2.3175 1.6879
N -3.3958 2.1297 -0.0586
C 1.8332 -0.6311 2.0898
N 0.5700 0.2032 -0.3654
H 1.7489 2.5482 2.5562
C -0.2444 -3.3752 -0.9697
O 0.8609 2.3533 -1.4820
N -2.0278 1.9978 0.0552
H -4.7160 1.7547 -1.6777
SMILES: C[Si](C)(C)N(c1ccccc1)S(=O)(=O)c1nnc[nH]1

30
C11H17OP
H 2.9822 2.1025 -2.9028
H -4.1850 0.2489 -1.1592
C -3.1350 0.4709 -0.9702
H -0.4544 -0.4641 -0.6139
H -3.7360 -2.4215 -0.2317
H -2.1748 -2.2522 -1.0596
C 2.8443 1.4231 -2.0826
H 2.9003 -1.1006 -0.0056
C 3.3062 0.1802 -1.8145
H -2.2484 -2.8330 0.6172
C 2.7543 -0.1792 -0.5407
H -0.8962 1.6960 1.4828
C 1.1407 1.1402 1.0538
H -0.4749 1.9176 -0.2211
O 2.0443 1.8636 -1.0731
C 0.0269 -1.0074 1.4313
H 2.0746 -0.5364 2.1190
C 1.1028 -0.0587 2.0049
H -2.5495 0.1861 -1.8464
P -2.5845 -0.4253 0.5367
H 3.9540 -0.4080 -2.4395
H 0.7976 0.2937 2.9897
H -0.6228 -1.3701 2.2301
H 1.4984 2.0443 1.5500
H 0.4713 -1.8814 0.9575
C -0.3347 1.2733 0.6452
C -2.6900 -2.1453 -0.1031
C -0.7673 -0.1762 0.3945
H -3.0435 1.5451 -0.8151
C 1.9993 0.8738 -0.1336
SMILES: CP(C)[C@@H]1CC[C@@H](c2ccco2)C1

30
C11H17OP
C 0.0210 1.3447 0.7651
H 2.4450 -2.4738 0.2619
C -0.0303 2.0860 -0.5675
H 0.3365 1.3065 -2.5733
H 1.9824 0.0774 -1.4463
C 2.3776 -2.1138 1.2881
H 0.8642 2.7016 -0.6855
H 0.2838 1.9878 1.6035
C 1.0008 -0.0598 -0.9955
H -4.2193 0.8964 -3.0571
H 2.0562 0.6332 0.7748
H 3.2198 -1.4481 1.4871
P 0.7681 -1.2638 1.5442
C -1.9688 -0.7713 -1.3239
H -0.9031 2.7270 -0.6808
H 0.2598 0.0977 3.4939
C -3.3189 -0.7184 -1.8053
C -1.3549 0.3534 -1.7752
H 2.0162 -0.0093 3.2520
C 1.0774 -0.5657 3.2151
H 1.1168 -1.3737 3.9449
H -1.5248 -1.5341 -0.7079
H 0.6967 -1.0867 -1.2036
O -2.2361 1.1034 -2.5016
H -4.0996 -1.4408 -1.6476
C 0.0008 0.9455 -1.6004
C 1.0650 0.2408 0.5260
H -0.9565 0.9021 0.9739
C -3.4206 0.4323 -2.5091
H 2.4445 -2.9767 1.9501
SMILES: CP(C)[C@@H]1CC[C@H](c2ccco2)C1